# Enthalpies of homolysis, computed (isolated molecules, 298.15 K, from a machine-learned potential, ±0.02 eV)

## COCCCCNC(C)=O

bond	radicals formed	enthalpy of homolysis (eV)
N-H	COCCCC[N]C(C)=O + hydrogen atom, [H]	4.734
C-H	COC[CH]CCNC(C)=O + hydrogen atom, [H]	4.305
C-H	COCC[CH]CNC(C)=O + hydrogen atom, [H]	4.287
C-H	[CH2]C(=O)NCCCCOC + hydrogen atom, [H]	4.267
C-H	[CH2]OCCCCNC(C)=O + hydrogen atom, [H]	4.229
C-N	COCCCC[NH] + acetyl radical, C[C]=O	4.228
C-N	[CH2]CCCOC + CC([NH])=O	4.224
C-H	CO[CH]CCCNC(C)=O + hydrogen atom, [H]	4.137
C-C	[CH2]COC + [CH2]CNC(C)=O	4.004
C-H	COCCC[CH]NC(C)=O + hydrogen atom, [H]	3.999
C-C	[CH2]OC + [CH2]CCNC(C)=O	3.823
C-C	COCCCCN[C]=O + methyl radical, [CH3]	3.812
C-O	methoxy radical, C[O] + [CH2]CCCNC(C)=O	3.797
C-O	methyl radical, [CH3] + CC(=O)NCCCC[O]	3.693
C-C	[CH2]CCOC + [CH2]NC(C)=O	3.687

## CC(=O)CC(CC=O)CCc1ccccc1

bond	radicals formed	enthalpy of homolysis (eV)
C-H	CC(=O)CC(CC=O)CCc1cc[c]cc1 + hydrogen atom, [H]	4.900
C-H	CC(=O)CC(CC=O)CCc1c[c]ccc1 + hydrogen atom, [H]	4.884
C-H	CC(=O)CC(CC=O)CCc1[c]cccc1 + hydrogen atom, [H]	4.880
C-C	[CH2]CC(CC=O)CC(C)=O + phenyl radical, [c]1ccccc1	4.489
C-H	CC(=O)CC([CH]Cc1ccccc1)CC=O + hydrogen atom, [H]	4.266
C-H	[CH2]C(=O)CC(CC=O)CCc1ccccc1 + hydrogen atom, [H]	4.247
C-H	CC(=O)C[C](CC=O)CCc1ccccc1 + hydrogen atom, [H]	4.198
C-H	CC(=O)[CH]C(CC=O)CCc1ccccc1 + hydrogen atom, [H]	3.952
C-H	CC(=O)CC([CH]C=O)CCc1ccccc1 + hydrogen atom, [H]	3.921
C-H	CC(=O)CC(C[C]=O)CCc1ccccc1 + hydrogen atom, [H]	3.871
C-C	CC(=O)C[CH]CC=O + [CH2]Cc1ccccc1	3.869
C-H	CC(=O)CC(C[CH]c1ccccc1)CC=O + hydrogen atom, [H]	3.804
C-C	methyl radical, [CH3] + O=[C]CC(CC=O)CCc1ccccc1	3.713
C-C	acetyl radical, C[C]=O + [CH2]C(CC=O)CCc1ccccc1	3.689
C-C	[CH2]C(CCc1ccccc1)CC(C)=O + formyl radical, [CH]=O	3.648
C-C	[CH2]C(C)=O + O=CC[CH]CCc1ccccc1	3.646
C-C	CC(=O)C[CH]CCc1ccccc1 + [CH2]C=O	3.500
C-C	[CH2]C(CC=O)CC(C)=O + benzyl radical, [CH2]c1ccccc1	3.422

## NCC(CC(F)(F)F)Oc1ccccc1

bond	radicals formed	enthalpy of homolysis (eV)
C-F	NCC(C[C](F)F)Oc1ccccc1 + fluorine atom, [F]	5.507
C-H	NCC(CC(F)(F)F)Oc1cc[c]cc1 + hydrogen atom, [H]	4.935
C-H	NCC(CC(F)(F)F)Oc1c[c]ccc1 + hydrogen atom, [H]	4.885
C-H	NCC(CC(F)(F)F)Oc1[c]cccc1 + hydrogen atom, [H]	4.870
C-O	NCC([O])CC(F)(F)F + phenyl radical, [c]1ccccc1	4.424
C-H	NCC([CH]C(F)(F)F)Oc1ccccc1 + hydrogen atom, [H]	4.413
N-H	[NH]CC(CC(F)(F)F)Oc1ccccc1 + hydrogen atom, [H]	4.404
C-C	[CH2]C(CN)Oc1ccccc1 + F[C](F)F	4.337
C-H	NC[C](CC(F)(F)F)Oc1ccccc1 + hydrogen atom, [H]	4.192
C-H	N[CH]C(CC(F)(F)F)Oc1ccccc1 + hydrogen atom, [H]	3.985
C-C	NC[CH]Oc1ccccc1 + [CH2]C(F)(F)F	3.871
C-N	amino radical, [NH2] + [CH2]C(CC(F)(F)F)Oc1ccccc1	3.809
C-C	[CH2]N + FC(F)(F)C[CH]Oc1ccccc1	3.477
C-O	NC[CH]CC(F)(F)F + phenoxy radical, [O]c1ccccc1	2.935

## CC(=O)Oc1ccc(CC#N)s1

bond	radicals formed	enthalpy of homolysis (eV)
C-H	CC(=O)Oc1[c]cc(CC#N)s1 + hydrogen atom, [H]	5.051
C-H	CC(=O)Oc1c[c]c(CC#N)s1 + hydrogen atom, [H]	4.980
C-C	[CH2]c1ccc(OC(C)=O)s1 + [C]#N	4.468
C-O	CC([O])=O + N#CCc1cc[c]s1	4.324
C-C	CC(=O)Oc1cc[c]s1 + [CH2]C#N	4.285
C-H	[CH2]C(=O)Oc1ccc(CC#N)s1 + hydrogen atom, [H]	4.276
C-C	methyl radical, [CH3] + N#CCc1ccc(O[C]=O)s1	4.098
C-H	CC(=O)Oc1ccc([CH]C#N)s1 + hydrogen atom, [H]	3.410
C-O	acetyl radical, C[C]=O + N#CCc1ccc([O])s1	2.570

## CSc1nccc(N)n1

bond	radicals formed	enthalpy of homolysis (eV)
C-H	CSc1nc[c]c(N)n1 + hydrogen atom, [H]	4.982
C-N	CSc1n[c]ccn1 + amino radical, [NH2]	4.666
C-H	CSc1n[c]cc(N)n1 + hydrogen atom, [H]	4.652
N-H	CSc1nccc([NH])n1 + hydrogen atom, [H]	4.341
C-H	[CH2]Sc1nccc(N)n1 + hydrogen atom, [H]	4.117
C-S	C[S] + Nc1ccn[c]n1	3.745
C-S	methyl radical, [CH3] + Nc1ccnc([S])n1	3.340

## CC(C)c1cccc(NCc2ccccc2)c1

bond	radicals formed	enthalpy of homolysis (eV)
C-H	CC(C)c1[c]ccc(NCc2ccccc2)c1 + hydrogen atom, [H]	4.921
C-H	CC(C)c1cc[c]c(NCc2ccccc2)c1 + hydrogen atom, [H]	4.908
C-H	CC(C)c1cccc(NCc2cc[c]cc2)c1 + hydrogen atom, [H]	4.893
C-H	CC(C)c1cccc(NCc2c[c]ccc2)c1 + hydrogen atom, [H]	4.877
C-H	CC(C)c1cccc(NCc2[c]cccc2)c1 + hydrogen atom, [H]	4.874
C-H	CC(C)c1c[c]cc(NCc2ccccc2)c1 + hydrogen atom, [H]	4.864
C-H	CC(C)c1[c]c(NCc2ccccc2)ccc1 + hydrogen atom, [H]	4.824
C-N	CC(C)c1c[c]ccc1 + [NH]Cc1ccccc1	4.406
C-H	[CH2]C(C)c1cccc(NCc2ccccc2)c1 + hydrogen atom, [H]	4.404
C-C	isopropyl radical, C[CH]C + [c]1cccc(NCc2ccccc2)c1	4.387
C-C	[CH2]Nc1cccc(C(C)C)c1 + phenyl radical, [c]1ccccc1	4.100
N-H	CC(C)c1cccc([N]Cc2ccccc2)c1 + hydrogen atom, [H]	3.873
C-H	C[C](C)c1cccc(NCc2ccccc2)c1 + hydrogen atom, [H]	3.818
C-H	CC(C)c1cccc(N[CH]c2ccccc2)c1 + hydrogen atom, [H]	3.495
C-C	methyl radical, [CH3] + C[CH]c1cccc(NCc2ccccc2)c1	3.383
C-N	CC(C)c1cccc([NH])c1 + benzyl radical, [CH2]c1ccccc1	2.664

## CN(C)c1cccc(C(C)(C)C)c1

bond	radicals formed	enthalpy of homolysis (eV)
C-H	CN(C)c1cc[c]c(C(C)(C)C)c1 + hydrogen atom, [H]	4.874
C-H	CN(C)c1c[c]cc(C(C)(C)C)c1 + hydrogen atom, [H]	4.852
C-H	CN(C)c1[c]ccc(C(C)(C)C)c1 + hydrogen atom, [H]	4.830
C-H	CN(C)c1[c]c(C(C)(C)C)ccc1 + hydrogen atom, [H]	4.751
C-H	[CH2]C(C)(C)c1cccc(N(C)C)c1 + hydrogen atom, [H]	4.432
C-C	CN(C)c1c[c]ccc1 + tert-butyl radical, C[C](C)C	4.235
C-N	C[N]C + CC(C)(C)c1c[c]ccc1	4.074
C-H	[CH2]N(C)c1cccc(C(C)(C)C)c1 + hydrogen atom, [H]	3.895
C-C	C[C](C)c1cccc(N(C)C)c1 + methyl radical, [CH3]	3.301
C-N	methyl radical, [CH3] + C[N]c1cccc(C(C)(C)C)c1	2.999

## CP(C)(=O)CCCCC(N)=O

bond	radicals formed	enthalpy of homolysis (eV)
N-H	CP(C)(=O)CCCCC([NH])=O + hydrogen atom, [H]	4.828
C-H	[CH2]P(C)(=O)CCCCC(N)=O + hydrogen atom, [H]	4.418
C-N	CP(C)(=O)CCCC[C]=O + amino radical, [NH2]	4.384
C-H	CP(C)(=O)CC[CH]CC(N)=O + hydrogen atom, [H]	4.200
C-H	CP(C)(=O)C[CH]CCC(N)=O + hydrogen atom, [H]	4.151
C-H	CP(C)(=O)[CH]CCCC(N)=O + hydrogen atom, [H]	4.103
C-H	CP(C)(=O)CCC[CH]C(N)=O + hydrogen atom, [H]	4.063
C-C	[CH2]P(C)(C)=O + [CH2]CCC(N)=O	4.025
C-C	[CH2]CP(C)(C)=O + [CH2]CC(N)=O	3.980
C-C	[CH2]CCCP(C)(C)=O + N[C]=O	3.935
C-C	[CH2]CCP(C)(C)=O + [CH2]C(N)=O	3.889
C-P	C[P](C)=O + [CH2]CCCC(N)=O	3.825
C-P	methyl radical, [CH3] + C[P](=O)CCCCC(N)=O	3.801